## Calculated reaction enthalpies from bond strengths (isolated molecules, 298.15 K, bond dissociation enthalpies in kcal/mol, ±0.5 kcal/mol)

NCc1ccc(C=O)[nH]1 + ClCl → Cl + NCc1cc(Cl)c(C=O)[nH]1: ΔH -27.1 kcal/mol
  broken: H-C in NCc1ccc(C=O)[nH]1 119.4, Cl-Cl in ClCl 57.8
  formed: H-Cl in Cl 103.0, C-Cl in NCc1cc(Cl)c(C=O)[nH]1 101.3

C#CC1CC(CN)CO1 + [H][H] → N + C#CC1CC(C)CO1: ΔH -18.6 kcal/mol
  broken: N-C in C#CC1CC(CN)CO1 85.9, H-H in [H][H] 104.1
  formed: N-H in N 107.2, C-H in C#CC1CC(C)CO1 101.4

NCc1ccc(-c2ccc([N+](=O)[O-])cc2)cc1 + ClCl → Cl + NCc1ccc(-c2ccc([N+](=O)[O-])c(Cl)c2)cc1: ΔH -22.2 kcal/mol
  broken: H-C in NCc1ccc(-c2ccc([N+](=O)[O-])cc2)cc1 115.4, Cl-Cl in ClCl 57.8
  formed: H-Cl in Cl 103.0, C-Cl in NCc1ccc(-c2ccc([N+](=O)[O-])c(Cl)c2)cc1 92.4

OCC(Cl)c1ccccc1 + CCl → CC(O)C(Cl)c1ccccc1 + Cl: ΔH -11.8 kcal/mol
  broken: C-H in OCC(Cl)c1ccccc1 94.4, C-Cl in CCl 83.6
  formed: C-C in CC(O)C(Cl)c1ccccc1 86.8, H-Cl in Cl 103.0